Calculated bonds broken and formed (gas phase, 298.15 K, bond dissociation enthalpies in kJ/mol, from a machine-learned potential, ±2 kJ/mol)

NCCSC[N+](=O)[O-] + hydrogen fluoride (F) → O=[N+]([O-])CF + NCCS; broken C-S in NCCSC[N+](=O)[O-] 305.5, F-H in hydrogen fluoride (F) 570.3; formed C-F in O=[N+]([O-])CF 455.2, S-H in NCCS 364.1; ΔH 875.8 - 819.3 = 56.5 kJ/mol